Calculated bond lengths and angles (isolated molecules, atoms numbered as in the SMILES, hydrogens last)

CNc1c2c(cc3nnoc13)[C@H](/C=N\c1ccccc1)CCC2

bond: length (Å)
- C1-N2: 1.456
- N2-C3: 1.385
- C3:C4: 1.407
- C4:C5: 1.416
- C5:C6: 1.388
- C6:C7: 1.388
- C7:N8: 1.388
- N8:N9: 1.243
- N9:O10: 1.458
- O10:C11: 1.346
- C5-C12: 1.522
- C12-C13: 1.506
- C13=N14: 1.272
- N14-C15: 1.414
- C15:C16: 1.394
- C16:C17: 1.389
- C17:C18: 1.391
- C18:C19: 1.391
- C19:C20: 1.390
- C12-C21: 1.528
- C21-C22: 1.517
- C22-C23: 1.521
- C11:C3: 1.400
- C20:C15: 1.394
- C23-C4: 1.511
- C11:C7: 1.383
- C1-H24: 1.085
- C1-H25: 1.092
- C1-H26: 1.087
- N2-H27: 1.005
- C6-H28: 1.080
- C12-H29: 1.093
- C13-H30: 1.090
- C16-H31: 1.081
- C17-H32: 1.081
- C18-H33: 1.080
- C19-H34: 1.081
- C20-H35: 1.082
- C21-H36: 1.090
- C21-H37: 1.095
- C22-H38: 1.090
- C22-H39: 1.093
- C23-H40: 1.097
- C23-H41: 1.093

angle: value (degrees)
- C1-N2-C3: 120.8
- N2-C3-C4: 121.1
- N2-C3-C11: 123.2
- C4-C3-C11: 115.6
- C3-C4-C5: 121.8
- C3-C4-C23: 116.9
- C5-C4-C23: 121.3
- C4-C5-C6: 121.1
- C4-C5-C12: 121.1
- C6-C5-C12: 117.8
- C5-C6-C7: 116.7
- C6-C7-N8: 130.7
- C6-C7-C11: 122.8
- N8-C7-C11: 106.6

CNc1c[nH]c(CCl)n1

bond: length (Å)
- C1-N2: 1.447
- N2-C3: 1.384
- C3:C4: 1.373
- C4:N5: 1.386
- N5:C6: 1.347
- C6-C7: 1.487
- C7-Cl8: 1.787
- C6:N9: 1.316
- N9:C3: 1.373
- C1-H10: 1.090
- C1-H11: 1.096
- C1-H12: 1.086
- N2-H13: 1.007
- C4-H14: 1.073
- N5-H15: 1.004
- C7-H16: 1.084
- C7-H17: 1.086

angle: value (degrees)
- C1-N2-C3: 116.2
- N2-C3-C4: 129.1
- N2-C3-N9: 120.2
- C4-C3-N9: 110.7
- C3-C4-N5: 104.6
- C4-N5-C6: 107.4
- N5-C6-C7: 124.3
- N5-C6-N9: 112.1
- C7-C6-N9: 123.5
- C6-C7-Cl8: 111.7
- C6-N9-C3: 105.2

CNc1c[nH]c2ccccc12

bond: length (Å)
- C1-N2: 1.449
- N2-C3: 1.397
- C3:C4: 1.370
- C4:N5: 1.390
- N5:C6: 1.368
- C6:C7: 1.396
- C7:C8: 1.384
- C8:C9: 1.407
- C9:C10: 1.383
- C10:C11: 1.400
- C11:C3: 1.436
- C11:C6: 1.411
- C1-H12: 1.097
- C1-H13: 1.087
- C1-H14: 1.090
- N2-H15: 1.008
- C4-H16: 1.075
- N5-H17: 1.000
- C7-H18: 1.081
- C8-H19: 1.081
- C9-H20: 1.080
- C10-H21: 1.082

angle: value (degrees)
- C1-N2-C3: 115.5
- N2-C3-C4: 128.1
- N2-C3-C11: 124.8
- C4-C3-C11: 107.0
- C3-C4-N5: 109.1
- C4-N5-C6: 109.2
- N5-C6-C7: 130.5
- N5-C6-C11: 107.7
- C7-C6-C11: 121.8
- C6-C7-C8: 117.5
- C7-C8-C9: 121.4
- C8-C9-C10: 120.9
- C9-C10-C11: 118.8
- C10-C11-C3: 133.4

CNc1c[nH]cc1S(=O)(=O)[C@H]1CCS[C@](C)(O)[C@]1(C)CCO

bond: length (Å)
- C1-N2: 1.448
- N2-C3: 1.385
- C3:C4: 1.377
- C4:N5: 1.384
- N5:C6: 1.349
- C6:C7: 1.381
- C7-S8: 1.719
- S8=O9: 1.439
- S8=O10: 1.446
- S8-C11: 1.814
- C11-C12: 1.533
- C12-C13: 1.521
- C13-S14: 1.799
- S14-C15: 1.830
- C15-C16: 1.526
- C15-O17: 1.414
- C15-C18: 1.573
- C18-C19: 1.537
- C18-C20: 1.553
- C20-C21: 1.526
- C21-O22: 1.421
- C7:C3: 1.431
- C18-C11: 1.566
- C1-H23: 1.086
- C1-H24: 1.090
- C1-H25: 1.096
- N2-H26: 1.010
- C4-H27: 1.074
- N5-H28: 1.002
- C6-H29: 1.075
- C11-H30: 1.094
- C12-H31: 1.089
- C12-H32: 1.089
- C13-H33: 1.090
- C13-H34: 1.089
- C16-H35: 1.088
- C16-H36: 1.088
- C16-H37: 1.088
- O17-H38: 0.971
- C19-H39: 1.084
- C19-H40: 1.089
- C19-H41: 1.088
- C20-H42: 1.093
- C20-H43: 1.088
- C21-H44: 1.093
- C21-H45: 1.088
- O22-H46: 0.969

angle: value (degrees)
- C1-N2-C3: 116.2
- N2-C3-C4: 128.2
- N2-C3-C7: 125.5
- C4-C3-C7: 106.2
- C3-C4-N5: 107.7
- C4-N5-C6: 110.6
- N5-C6-C7: 107.3
- C6-C7-S8: 125.1
- C6-C7-C3: 108.2
- S8-C7-C3: 126.6
- C7-S8-O9: 107.1
- C7-S8-O10: 107.3
- C7-S8-C11: 110.6
- O9-S8-O10: 118.4